# Computed deprotonation enthalpies (gas phase, 298.15 K, from a machine-learned potential, ±0.6 kcal/mol)

## CCN(N)c1ccc(C(C)(C)C)cn1

ion formed: atom, deprotonation enthalpy (kcal/mol)
- CCN([NH-])c1ccc(C(C)(C)C)cn1: N, 375.8

## c1cc2[nH]nnc2cn1

- c1cc2[n-]nnc2cn1: N, 329.1

## CC(=O)c1ccc(P(C)C)cc1

- [CH2-]C(=O)c1ccc(P(C)C)cc1: C, 360.0

## CN(C=Cc1ccc(C#N)cc1)CS(C)=O

- CN(C=Cc1ccc(C#N)cc1)[CH-]S(C)=O: C, 353.5
- [CH2-]S(=O)CN(C)C=Cc1ccc(C#N)cc1: C, 359.5